Calculated bond lengths and angles (isolated molecules, atoms numbered as in the SMILES, hydrogens last):

COC(=O)CNS(=O)(=O)c1cccc([N+](=O)[O-])c1

bond: length (Å)
C1-O2: 1.436
O2-C3: 1.331
C3=O4: 1.205
C3-C5: 1.517
C5-N6: 1.451
N6-S7: 1.639
S7=O8: 1.424
S7=O9: 1.423
S7-C10: 1.768
C10:C11: 1.392
C11:C12: 1.389
C12:C13: 1.390
C13:C14: 1.386
C14-N15: 1.471
N15=O16: 1.222
N15-O17: 1.221
C14:C18: 1.385
C18:C10: 1.389

angle: value (degrees)
C1-O2-C3: 114.8
O2-C3-O4: 124.9
O2-C3-C5: 111.2
O4-C3-C5: 123.9
C3-C5-N6: 112.3
C5-N6-S7: 118.0
N6-S7-O8: 106.6
N6-S7-O9: 105.8
N6-S7-C10: 105.3
O8-S7-O9: 123.0
O8-S7-C10: 107.0
O9-S7-C10: 107.9
S7-C10-C11: 119.5
S7-C10-C18: 118.9

C=C[C@H]1CCN([N+](=O)[O-])C1

bond: length (Å)
C1=C2: 1.331
C2-C3: 1.492
C3-C4: 1.535
C4-C5: 1.527
C5-N6: 1.469
N6-N7: 1.359
N7=O8: 1.224
N7-O9: 1.225
N6-C10: 1.459
C10-C3: 1.528

angle: value (degrees)
C1-C2-C3: 124.3
C2-C3-C4: 114.0
C2-C3-C10: 113.1
C4-C3-C10: 102.1
C3-C4-C5: 104.3
C4-C5-N6: 102.6
C5-N6-N7: 118.5
C5-N6-C10: 113.2
N7-N6-C10: 117.7
N6-N7-O8: 117.2
N6-N7-O9: 116.6
O8-N7-O9: 126.2
N6-C10-C3: 101.7

CC(=O)[C@H]1CCC(=O)[C@H](C(C)C)C1

bond: length (Å)
C1-C2: 1.509
C2=O3: 1.212
C2-C4: 1.522
C4-C5: 1.532
C5-C6: 1.529
C6-C7: 1.515
C7=O8: 1.212
C7-C9: 1.517
C9-C10: 1.532
C10-C11: 1.525
C10-C12: 1.525
C9-C13: 1.538
C13-C4: 1.525

angle: value (degrees)
C1-C2-O3: 121.0
C1-C2-C4: 117.2
O3-C2-C4: 121.9
C2-C4-C5: 112.1
C2-C4-C13: 112.5
C5-C4-C13: 110.5
C4-C5-C6: 110.8
C5-C6-C7: 110.7
C6-C7-O8: 121.4
C6-C7-C9: 115.2
O8-C7-C9: 123.4
C7-C9-C10: 112.7
C7-C9-C13: 110.2
C10-C9-C13: 114.2